Proton affinities, computed (isolated molecules, 298.15 K, from a machine-learned potential, ±0.02 eV)

CCCC(N)CC(N)=O

ion formed: atom | proton affinity (eV)
CCCC([NH3+])CC(N)=O: N | 10.085

CCCC(N)CC1CC1

CCCC([NH3+])CC1CC1: N | 9.853

CCCC(N)CCC

CCCC([NH3+])CCC: N | 9.754

CCCC(N)CN

CCCC([NH3+])CN: N | 10.003
CCCC(N)C[NH3+]: N | 9.919

CCCC(N)CN(C)C

CCCC(N)C[NH+](C)C: N | 10.353
CCCC([NH3+])CN(C)C: N | 10.070

CCCC(N)CS

CCCC([NH3+])CS: N | 9.670

CCCC(N)CSC

CCCC([NH3+])CSC: N | 9.821

CN(C)CC(N)CBr

C[NH+](C)CC(N)CBr: N | 10.185
CN(C)CC([NH3+])CBr: N | 9.855

CN(C)CC(N)CC=O

C[NH+](C)CC(N)CC=O: N | 10.257
CN(C)CC([NH3+])CC=O: N | 10.017

CN(C)CC(N)CCN

C[NH+](C)CC(N)CCN: N | 10.547
CN(C)CC([NH3+])CCN: N | 10.466
CN(C)CC(N)CC[NH3+]: N | 10.383

CN(C)CC(N)CCO

C[NH+](C)CC(N)CCO: N | 10.235
CN(C)CC([NH3+])CCO: N | 10.230

CN(C)CC(N)CS

C[NH+](C)CC(N)CS: N | 10.279
CN(C)CC([NH3+])CS: N | 9.940